Computed positions (pm), molecules relaxed and distorted. Atoms in the order of the SMILES, hydrogens last

C#CC/C=C/c1cccc(-c2ccc(F)cc2)c1:

374 zJ higher:
{"atoms": ["C", "C", "C", "C", "C", "C", "C", "C", "C", "C", "C", "C", "C", "C", "F", "C", "C", "C", "H", "H", "H", "H", "H", "H", "H", "H", "H", "H", "H", "H", "H"],
 "positions": [[-457.2, 274.9, -134.1], [-446.2, 162.7, -168.2], [-447.7, 26.8, -228.9], [-325.0, -51.3, -184.9], [-227.9, -10.4, -103.2], [-114.0, -74.2, -69.2], [-81.6, -209.1, -90.0], [30.5, -277.3, -50.5], [129.3, -205.9, 14.3], [114.1, -78.3, 30.2], [217.9, 10.4, 105.0], [291.4, -56.4, 212.9], [391.9, 16.5, 272.2], [422.8, 149.8, 233.9], [521.4, 217.0, 298.6], [361.7, 215.7, 129.5], [253.4, 133.5, 65.5], [-2.8, -13.2, -0.2], [-463.0, 368.5, -84.1], [-532.3, -35.5, -192.7], [-457.3, 38.7, -335.8], [-315.3, -157.7, -225.2], [-233.1, 99.5, -72.5], [-161.3, -281.8, -129.8], [47.6, -385.2, -71.6], [222.3, -259.1, 42.5], [269.2, -150.8, 245.3], [450.8, -17.2, 357.0], [375.1, 303.8, 95.4], [195.8, 175.5, -19.2], [-12.4, 95.3, 12.7]]}

Relaxed:
{"atoms": ["C", "C", "C", "C", "C", "C", "C", "C", "C", "C", "C", "C", "C", "C", "F", "C", "C", "C", "H", "H", "H", "H", "H", "H", "H", "H", "H", "H", "H", "H", "H"],
 "positions": [[-456.1, 271.5, -126.6], [-451.9, 159.8, -171.4], [-445.7, 24.1, -225.0], [-323.4, -53.7, -184.9], [-225.3, -7.3, -107.1], [-104.9, -80.8, -66.6], [-87.7, -217.9, -88.6], [28.7, -281.3, -47.7], [129.8, -209.9, 15.8], [114.8, -73.2, 39.6], [221.2, 4.1, 107.2], [293.2, -51.0, 213.5], [393.1, 20.9, 277.7], [420.5, 149.2, 234.2], [517.0, 219.6, 295.7], [351.9, 207.5, 129.3], [252.1, 134.2, 66.4], [-3.0, -10.7, -1.8], [-460.6, 370.1, -87.6], [-535.0, -30.4, -193.2], [-451.1, 28.8, -334.1], [-318.8, -154.3, -225.0], [-232.8, 94.6, -70.6], [-165.5, -275.5, -136.7], [41.2, -387.2, -65.6], [221.0, -259.9, 45.3], [269.2, -150.6, 248.1], [448.6, -20.5, 360.6], [377.0, 307.7, 97.7], [199.1, 177.7, -17.1], [-16.9, 94.7, 18.3]]}

CN(C)C[C@H](Cl)Br:

Relaxed:
{"atoms": ["C", "N", "C", "C", "C", "Cl", "Br", "H", "H", "H", "H", "H", "H", "H", "H", "H"],
 "positions": [[161.0, -9.1, -98.2], [59.3, -26.5, 4.0], [82.8, 64.5, 114.7], [-72.2, -8.3, -53.7], [-183.7, -54.7, 38.1], [-168.6, -225.6, 78.8], [-353.5, -19.7, -49.3], [144.4, -80.1, -178.9], [259.0, -28.2, -55.0], [161.2, 92.5, -140.5], [72.1, 170.0, 84.8], [13.9, 44.3, 196.3], [183.8, 49.5, 152.2], [-92.5, 97.2, -78.8], [-78.6, -66.2, -145.8], [-188.3, 0.2, 131.3]]}

41 zJ higher:
{"atoms": ["C", "N", "C", "C", "C", "Cl", "Br", "H", "H", "H", "H", "H", "H", "H", "H", "H"],
 "positions": [[159.0, -10.9, -100.0], [58.6, -25.4, 4.6], [82.3, 66.3, 114.8], [-77.0, -9.0, -52.6], [-183.2, -51.9, 36.9], [-169.6, -225.6, 82.5], [-353.0, -19.7, -43.7], [144.6, -79.0, -177.8], [258.5, -27.0, -53.7], [161.2, 93.4, -143.1], [73.0, 169.8, 86.5], [13.6, 46.8, 201.0], [183.7, 50.6, 149.1], [-93.1, 92.4, -76.9], [-81.1, -64.1, -142.5], [-190.8, 0.0, 130.4]]}

C#CCCOCC(C)(C)C:

Relaxed:
{"atoms": ["C", "C", "C", "C", "O", "C", "C", "C", "C", "C", "H", "H", "H", "H", "H", "H", "H", "H", "H", "H", "H", "H", "H", "H", "H", "H"],
 "positions": [[-52.5, 461.8, -269.7], [-72.7, 377.1, -186.4], [-93.8, 271.6, -87.9], [1.2, 155.2, -110.7], [-25.6, 58.3, -12.2], [58.1, -54.8, -25.6], [25.7, -156.8, 82.5], [48.7, -95.2, 220.3], [-119.5, -202.0, 69.2], [119.0, -276.0, 63.0], [-35.7, 537.1, -342.7], [-196.5, 235.3, -93.5], [-78.6, 310.7, 12.7], [105.1, 189.4, -103.8], [-13.8, 113.4, -210.9], [43.8, -99.7, -124.7], [163.2, -24.0, -17.4], [152.1, -62.2, 231.2], [-16.4, -9.4, 235.8], [28.4, -168.7, 298.3], [-142.9, -276.9, 145.0], [-187.4, -118.0, 81.4], [-137.4, -246.4, -28.9], [104.8, -321.3, -35.2], [99.1, -352.2, 138.3], [223.5, -246.1, 72.0]]}

60 zJ higher:
{"atoms": ["C", "C", "C", "C", "O", "C", "C", "C", "C", "C", "H", "H", "H", "H", "H", "H", "H", "H", "H", "H", "H", "H", "H", "H", "H", "H"],
 "positions": [[-55.4, 461.8, -270.5], [-73.7, 373.5, -187.8], [-95.0, 271.6, -88.1], [1.3, 154.9, -112.9], [-25.7, 59.9, -11.6], [56.5, -52.0, -19.7], [26.3, -158.4, 84.5], [50.4, -96.4, 218.2], [-119.1, -203.5, 68.3], [117.8, -275.1, 64.7], [-35.0, 537.4, -342.9], [-195.2, 233.9, -92.7], [-76.6, 312.2, 12.6], [102.5, 189.4, -103.5], [-8.3, 115.0, -212.0], [45.3, -105.3, -126.7], [162.6, -24.1, -13.7], [154.1, -61.4, 229.2], [-10.4, -10.1, 235.0], [26.6, -170.5, 302.8], [-144.4, -276.1, 144.3], [-187.4, -117.2, 82.3], [-138.0, -245.6, -28.4], [105.1, -319.8, -37.0], [100.3, -354.6, 137.9], [221.7, -247.1, 73.4]]}

ClC/C=C\C=C\c1ccco1:

1432 zJ higher:
{"atoms": ["Cl", "C", "C", "C", "C", "C", "C", "C", "C", "C", "O", "H", "H", "H", "H", "H", "H", "H", "H", "H"],
 "positions": [[334.0, -277.9, 201.6], [312.0, -154.2, 83.3], [283.8, -20.1, 152.4], [156.8, 44.1, 160.0], [45.2, 22.5, 40.2], [-57.2, 80.8, 24.1], [-163.5, 74.0, -46.0], [-273.1, 118.7, -78.6], [-342.3, 61.4, -193.3], [-257.9, -58.6, -193.0], [-156.6, -49.7, -131.2], [425.9, -140.9, 63.3], [268.3, -185.3, 22.5], [350.3, 25.3, 218.1], [152.6, 147.1, 201.2], [54.3, -66.0, -11.8], [-65.7, 195.1, 93.3], [-317.6, 229.8, -72.3], [-444.0, 80.1, -231.5], [-279.7, -141.6, -259.6]]}

Relaxed:
{"atoms": ["Cl", "C", "C", "C", "C", "C", "C", "C", "C", "C", "O", "H", "H", "H", "H", "H", "H", "H", "H", "H"],
 "positions": [[321.7, -277.8, 203.8], [316.2, -140.4, 87.6], [277.2, -15.1, 157.3], [163.2, 53.1, 136.5], [56.9, 17.8, 45.1], [-52.9, 94.3, 29.6], [-161.9, 64.0, -59.1], [-277.9, 130.3, -86.9], [-347.5, 51.6, -183.6], [-268.9, -56.2, -207.4], [-155.4, -50.7, -132.8], [416.3, -133.5, 46.0], [246.8, -169.1, 9.5], [347.5, 21.9, 230.6], [148.0, 143.9, 193.8], [64.6, -73.2, -12.9], [-63.4, 185.8, 86.6], [-309.0, 223.5, -43.2], [-442.7, 72.1, -229.0], [-278.8, -142.0, -271.3]]}

C=CCOC/C=C\COC:

62 zJ higher:
{"atoms": ["C", "C", "C", "O", "C", "C", "C", "C", "O", "C", "H", "H", "H", "H", "H", "H", "H", "H", "H", "H", "H", "H", "H", "H"],
 "positions": [[-164.0, 306.0, 205.2], [-180.5, 175.1, 176.7], [-100.3, 105.8, 66.2], [-7.3, 191.9, 3.3], [66.3, 127.3, -95.1], [169.0, 33.6, -30.9], [191.2, -92.7, -58.8], [120.7, -176.3, -168.1], [80.8, -303.3, -113.2], [-28.8, -290.3, -23.6], [-221.5, 346.6, 280.3], [-91.3, 366.8, 150.2], [-254.5, 116.1, 221.5], [-52.1, 17.2, 111.6], [-172.2, 62.1, -8.6], [-0.5, 71.1, -168.2], [118.0, 204.6, -149.1], [224.2, 77.9, 49.5], [262.1, -147.9, -7.8], [33.5, -126.3, -208.4], [191.0, -195.1, -247.6], [2.0, -230.9, 65.0], [-115.4, -243.3, -73.9], [-51.7, -388.4, 9.5]]}

Relaxed:
{"atoms": ["C", "C", "C", "O", "C", "C", "C", "C", "O", "C", "H", "H", "H", "H", "H", "H", "H", "H", "H", "H", "H", "H", "H", "H"],
 "positions": [[-164.5, 304.2, 204.0], [-180.9, 175.9, 172.8], [-103.8, 103.6, 67.6], [-12.5, 190.7, 5.1], [65.7, 124.9, -93.1], [166.7, 33.3, -30.9], [189.7, -94.7, -61.3], [120.3, -177.4, -165.4], [78.9, -302.5, -113.8], [-28.7, -289.6, -23.6], [-223.7, 350.2, 281.7], [-91.8, 364.9, 152.1], [-254.3, 115.8, 225.3], [-51.2, 18.4, 112.5], [-172.9, 62.2, -7.2], [0.7, 72.1, -163.6], [116.5, 204.4, -147.6], [226.3, 79.6, 47.0], [267.2, -147.7, -7.0], [34.8, -124.6, -208.8], [189.7, -200.9, -246.1], [-1.2, -230.2, 64.0], [-115.0, -242.6, -72.0], [-55.8, -389.8, 8.4]]}

CO[C@H]1CCC=C[C@@H]1c1ccc(Cl)cc1:

Relaxed:
{"atoms": ["C", "O", "C", "C", "C", "C", "C", "C", "C", "C", "C", "C", "Cl", "C", "C", "H", "H", "H", "H", "H", "H", "H", "H", "H", "H", "H", "H", "H", "H", "H"],
 "positions": [[156.6, 244.0, 80.9], [28.3, 191.3, 55.1], [11.2, 60.1, 105.5], [-29.7, 60.5, 251.9], [-40.3, -82.0, 304.8], [-116.7, -169.6, 209.9], [-142.5, -135.4, 83.6], [-95.5, -7.3, 19.5], [-44.1, -29.4, -120.8], [36.2, -139.3, -150.9], [87.9, -157.8, -278.6], [58.3, -64.9, -377.4], [122.0, -87.0, -537.1], [-21.5, 45.3, -350.3], [-72.0, 62.4, -221.9], [177.2, 251.0, 188.1], [233.9, 182.7, 33.9], [159.2, 343.8, 38.2], [105.2, 4.1, 94.0], [42.0, 117.9, 310.8], [-126.4, 110.7, 259.7], [59.4, -124.0, 321.1], [-89.2, -82.4, 402.4], [-152.5, -264.9, 247.0], [-199.4, -202.6, 20.5], [-179.6, 62.7, 13.6], [58.5, -211.8, -73.7], [150.0, -243.1, -301.6], [-43.1, 116.6, -428.5], [-133.2, 148.7, -199.9]]}

67 zJ higher:
{"atoms": ["C", "O", "C", "C", "C", "C", "C", "C", "C", "C", "C", "C", "Cl", "C", "C", "H", "H", "H", "H", "H", "H", "H", "H", "H", "H", "H", "H", "H", "H", "H"],
 "positions": [[153.7, 244.8, 79.1], [29.3, 190.0, 55.0], [13.1, 60.2, 105.7], [-30.0, 61.7, 253.2], [-42.0, -82.6, 308.1], [-114.6, -169.9, 212.6], [-143.7, -135.1, 82.3], [-95.8, -7.2, 18.0], [-43.3, -28.7, -116.9], [37.1, -140.3, -150.2], [86.8, -158.9, -277.9], [60.1, -64.0, -379.5], [122.1, -85.9, -536.3], [-20.8, 45.6, -351.6], [-74.9, 64.8, -222.9], [176.4, 250.4, 188.9], [234.4, 186.1, 35.9], [160.1, 340.8, 39.0], [102.1, 3.4, 96.7], [42.8, 115.7, 314.1], [-126.7, 110.5, 262.2], [57.9, -125.3, 320.5], [-91.8, -84.1, 405.6], [-149.3, -266.2, 242.8], [-199.6, -199.6, 20.4], [-180.7, 66.3, 14.0], [59.4, -213.8, -74.6], [148.9, -243.3, -301.2], [-44.1, 118.5, -428.6], [-134.4, 148.7, -204.2]]}